Bonds broken and formed (computed, isolated molecules, 298.15 K, bond dissociation enthalpies in kJ/mol, ±3 kJ/mol)

O=C1NCC1c1ccncc1 + chloromethane, CCl → methane, C + O=C1NC(Cl)C1c1ccncc1
Broken: H-C in O=C1NCC1c1ccncc1 410.5, C-Cl in chloromethane, CCl 349.7
Formed: H-C in methane, C 438.0, C-Cl in O=C1NC(Cl)C1c1ccncc1 351.2
ΔH = 760.2 - 789.2 = -29.0 kJ/mol

O=[N+]([O-])C(Br)Cc1ccc(C(F)(F)F)cc1 + hydrogen, [H][H] → fluoroform, FC(F)F + O=[N+]([O-])C(Br)Cc1ccccc1
Broken: C-C in O=[N+]([O-])C(Br)Cc1ccc(C(F)(F)F)cc1 461.2, H-H in hydrogen, [H][H] 435.4
Formed: C-H in fluoroform, FC(F)F 446.1, C-H in O=[N+]([O-])C(Br)Cc1ccccc1 473.3
ΔH = 896.6 - 919.4 = -22.8 kJ/mol

O=C(O)c1ccc2c(Br)c[nH]c2c1 + chlorine, ClCl → O=C(O)Cl + Clc1ccc2c(Br)c[nH]c2c1
Broken: C-C in O=C(O)c1ccc2c(Br)c[nH]c2c1 452.5, Cl-Cl in chlorine, ClCl 242.0
Formed: C-Cl in O=C(O)Cl 352.0, C-Cl in Clc1ccc2c(Br)c[nH]c2c1 406.2
ΔH = 694.5 - 758.2 = -63.7 kJ/mol